**Computed enthalpies of isomers (isolated molecules, 298.15 K)**

C10H14N4O (±0.2 kcal/mol):

| isomer | ΔH relative to the lowest isomer listed (kcal/mol) |
| --- | --- |
| C[C@H]1CCC[C@H]1NC(=O)c1cnnnc1 | 0.7 |
| C[C@H]1CCC[C@@H]1NC(=O)c1cnnnc1 | 0.0 |

C7H11BrN2O2 (±0.2 kcal/mol):

| isomer | ΔH relative to the lowest isomer listed (kcal/mol) |
| --- | --- |
| CN[C@H]1O[C@H]2C[C@@]2(C(N)=O)[C@@H]1Br | 2.5 |
| CN[C@H]1O[C@H]2C[C@@]2(C(N)=O)[C@H]1Br | 0.0 |

C18H23NS (±0.9 kcal/mol):

| isomer | ΔH relative to the lowest isomer listed (kcal/mol) |
| --- | --- |
| C[C@H](S)c1cc2cc(CCCC3CCC3)ccc2cn1 | 7.8 |
| C=CCSc1ccc2c([C@H](C)C(C)(C)C)cccc2n1 | 3.1 |
| CN(C)c1cccc2ccc(CSC3CCCC3)cc12 | 1.8 |
| CN(C)C1(Sc2ccc3ccccc3c2)CCCCC1 | 0.0 |